Reaction thermochemistry (calculated, gas phase, 298.15 K, machine-learned potential, ±2 kJ/mol)

reaction: heat of reaction (kJ/mol), ΔG (kJ/mol)
PC=CC1CO1 + O (water) -> OC(CP)C1CO1: -48, 1
PC=CCCl + O (water) -> OC(P)CCCl: -39, 10
PC=CCl + Br (hydrogen bromide) -> PCC(Cl)Br: -59, -14
PC=Cc1ccccc1 + C (methane) -> C=CP + Cc1ccccc1 (toluene): 31, 21
PC=Cc1ccco1 + ClCl (chlorine) -> PC=Cc1occc1Cl + Cl (hydrogen chloride): -112, -110
PC=Cc1cccs1 + BrBr (bromine) -> PC(Br)C(Br)c1cccs1: -95, -45
PC=Cc1ccncc1 + O (water) -> OC(CP)c1ccncc1: -34, 14
C=CCC=CS + Cl (hydrogen chloride) -> C=CCC(Cl)CS: -65, -20